# Proton affinities, calculated (isolated molecules, 298.15 K, machine-learned potential, ±3 kJ/mol)

## C#Cc1cc(C(C)c2cnon2)ccc1S

| ion formed | atom | proton affinity (kJ/mol) |
| --- | --- | --- |
| C#Cc1cc(C(C)c2cno[nH+]2)ccc1S | N | 831.4 |
| C#Cc1cc(C(C)c2c[nH+]on2)ccc1S | N | 811.9 |
| C#Cc1cc(C(C)c2cnon2)ccc1[SH2+] | S | 791.6 |

## C#Cc1cc(C(CCO)Sc2nnc(NO)[nH]2)nc(C)c1[N+](=O)[O-]

| ion formed | atom | proton affinity (kJ/mol) |
| --- | --- | --- |
| C#Cc1cc(C(CCO)Sc2[nH]c(NO)n[nH+]2)nc(C)c1[N+](=O)[O-] | N | 988.6 |
| C#Cc1cc(C(CCO)Sc2nnc(NO)[nH]2)[nH+]c(C)c1[N+](=O)[O-] | N | 975.7 |
| C#Cc1cc(C(CCO)Sc2n[nH+]c(NO)[nH]2)nc(C)c1[N+](=O)[O-] | N | 970.2 |
| C#Cc1cc(C(CCO)Sc2nnc([NH2+]O)[nH]2)nc(C)c1[N+](=O)[O-] | N | 824.1 |
| C#Cc1cc(C(CCO)[SH+]c2nnc(NO)[nH]2)nc(C)c1[N+](=O)[O-] | S | 808.1 |

## C#Cc1cc(C(F)(F)F)cnc1C#N

| ion formed | atom | proton affinity (kJ/mol) |
| --- | --- | --- |
| C#Cc1cc(C(F)(F)F)c[nH+]c1C#N | N | 839.8 |
| C#Cc1cc(C(F)(F)F)cnc1C#[NH+] | N | 783.9 |

## C#Cc1cc(C)cnc1OC(F)(F)F

| ion formed | atom | proton affinity (kJ/mol) |
| --- | --- | --- |
| C#Cc1cc(C)c[nH+]c1OC(F)(F)F | N | 890.1 |
| C#Cc1cc(C)cnc1[OH+]C(F)(F)F | O | 715.8 |

## C#Cc1cc(C=NOC(O)c2ccccc2)ns1

| ion formed | atom | proton affinity (kJ/mol) |
| --- | --- | --- |
| C#Cc1cc(C=[NH+]OC(O)c2ccccc2)ns1 | N | 906.0 |
| C#Cc1cc(C=NOC(O)c2ccccc2)[nH+]s1 | N | 903.1 |

## C#Cc1cc(C=O)c(CCC(C)c2ncns2)c2c[nH]nc12

| ion formed | atom | proton affinity (kJ/mol) |
| --- | --- | --- |
| C#Cc1cc(C=O)c(CCC(C)c2[nH+]cns2)c2c[nH]nc12 | N | 953.4 |
| C#Cc1cc(C=O)c(CCC(C)c2ncns2)c2c[nH][nH+]c12 | N | 924.1 |
| C#Cc1cc(C=O)c(CCC(C)c2nc[nH+]s2)c2c[nH]nc12 | N | 899.5 |
| C#Cc1cc(C=[OH+])c(CCC(C)c2ncns2)c2c[nH]nc12 | O | 894.0 |

## C#Cc1cc(CC(Br)C2(O)CCNCN2)cc(C(F)F)c1C

| ion formed | atom | proton affinity (kJ/mol) |
| --- | --- | --- |
| C#Cc1cc(CC(Br)C2(O)CC[NH2+]CN2)cc(C(F)F)c1C | N | 970.1 |
| C#Cc1cc(CC(Br)C2(O)CCNC[NH2+]2)cc(C(F)F)c1C | N | 965.7 |